Bond dissociation enthalpies, computed (gas phase, 298.15 K, some bonds left out, machine-learned potential, ±0.5 kcal/mol)

**CC(=O)C(O)P(C)C**

{"bond": "C-P", "radicals_formed": "CC(=O)[CH]O + C[P]C", "bond_dissociation_enthalpy_kcal_per_mol": 55.2}
{"bond": "C-P", "radicals_formed": "C[P]C(O)C(C)=O + [CH3]", "bond_dissociation_enthalpy_kcal_per_mol": 75.7}
{"bond": "C-C", "radicals_formed": "C[C]=O + CP(C)[CH]O", "bond_dissociation_enthalpy_kcal_per_mol": 80.0}
{"bond": "C-H", "radicals_formed": "CC(=O)[C](O)P(C)C + [H]", "bond_dissociation_enthalpy_kcal_per_mol": 80.3}
{"bond": "C-O", "radicals_formed": "CC(=O)[CH]P(C)C + [OH]", "bond_dissociation_enthalpy_kcal_per_mol": 85.2}
{"bond": "C-C", "radicals_formed": "[CH3] + CP(C)C(O)[C]=O", "bond_dissociation_enthalpy_kcal_per_mol": 88.5}
{"bond": "C-H", "radicals_formed": "[CH2]C(=O)C(O)P(C)C + [H]", "bond_dissociation_enthalpy_kcal_per_mol": 96.1}
{"bond": "C-H", "radicals_formed": "[CH2]P(C)C(O)C(C)=O + [H]", "bond_dissociation_enthalpy_kcal_per_mol": 99.1}
{"bond": "O-H", "radicals_formed": "CC(=O)C([O])P(C)C + [H]", "bond_dissociation_enthalpy_kcal_per_mol": 100.5}

**CSC1CCCNCC1**

{"bond": "C-S", "radicals_formed": "C[S] + [CH]1CCCNCC1", "bond_dissociation_enthalpy_kcal_per_mol": 69.2}
{"bond": "C-S", "radicals_formed": "[CH3] + [S]C1CCCNCC1", "bond_dissociation_enthalpy_kcal_per_mol": 70.8}
{"bond": "C-H", "radicals_formed": "CSC1C[CH]NCCC1 + [H]", "bond_dissociation_enthalpy_kcal_per_mol": 89.0}
{"bond": "C-H", "radicals_formed": "CSC1CC[CH]NCC1 + [H]", "bond_dissociation_enthalpy_kcal_per_mol": 89.3}
{"bond": "C-H", "radicals_formed": "CS[C]1CCCNCC1 + [H]", "bond_dissociation_enthalpy_kcal_per_mol": 89.6}
{"bond": "C-H", "radicals_formed": "[CH2]SC1CCCNCC1 + [H]", "bond_dissociation_enthalpy_kcal_per_mol": 93.0}
{"bond": "N-H", "radicals_formed": "CSC1CCC[N]CC1 + [H]", "bond_dissociation_enthalpy_kcal_per_mol": 93.5}
{"bond": "C-H", "radicals_formed": "CSC1[CH]CNCCC1 + [H]", "bond_dissociation_enthalpy_kcal_per_mol": 95.4}
{"bond": "C-H", "radicals_formed": "CSC1[CH]CCNCC1 + [H]", "bond_dissociation_enthalpy_kcal_per_mol": 95.8}
{"bond": "C-H", "radicals_formed": "CSC1C[CH]CNCC1 + [H]", "bond_dissociation_enthalpy_kcal_per_mol": 95.8}

**CC(=O)Oc1ccc(CF)cc1**

{"bond": "C-O", "radicals_formed": "C[C]=O + [O]c1ccc(CF)cc1", "bond_dissociation_enthalpy_kcal_per_mol": 75.7}
{"bond": "C-H", "radicals_formed": "CC(=O)Oc1ccc([CH]F)cc1 + [H]", "bond_dissociation_enthalpy_kcal_per_mol": 87.2}
{"bond": "C-C", "radicals_formed": "[CH3] + O=[C]Oc1ccc(CF)cc1", "bond_dissociation_enthalpy_kcal_per_mol": 93.2}
{"bond": "C-H", "radicals_formed": "[CH2]C(=O)Oc1ccc(CF)cc1 + [H]", "bond_dissociation_enthalpy_kcal_per_mol": 98.5}
{"bond": "C-F", "radicals_formed": "[CH2]c1ccc(OC(C)=O)cc1 + [F]", "bond_dissociation_enthalpy_kcal_per_mol": 98.9}
{"bond": "C-O", "radicals_formed": "CC([O])=O + FCc1cc[c]cc1", "bond_dissociation_enthalpy_kcal_per_mol": 99.8}
{"bond": "C-C", "radicals_formed": "CC(=O)Oc1cc[c]cc1 + [CH2]F", "bond_dissociation_enthalpy_kcal_per_mol": 103.8}
{"bond": "C-H", "radicals_formed": "CC(=O)Oc1c[c]c(CF)cc1 + [H]", "bond_dissociation_enthalpy_kcal_per_mol": 112.8}
{"bond": "C-H", "radicals_formed": "CC(=O)Oc1[c]cc(CF)cc1 + [H]", "bond_dissociation_enthalpy_kcal_per_mol": 113.8}

**ON=Cc1nnoc1CCC12CCCCC1NCCC2**

{"bond": "N-O", "radicals_formed": "[OH] + [N]=Cc1nnoc1CCC12CCCCC1NCCC2", "bond_dissociation_enthalpy_kcal_per_mol": 63.1}
{"bond": "C-C", "radicals_formed": "[CH2]c1onnc1C=NO + [CH2]C12CCCCC1NCCC2", "bond_dissociation_enthalpy_kcal_per_mol": 75.2}
{"bond": "O-H", "radicals_formed": "[O]N=Cc1nnoc1CCC12CCCCC1NCCC2 + [H]", "bond_dissociation_enthalpy_kcal_per_mol": 85.7}
{"bond": "C-H", "radicals_formed": "ON=Cc1nnoc1[CH]CC12CCCCC1NCCC2 + [H]", "bond_dissociation_enthalpy_kcal_per_mol": 87.7}
{"bond": "C-C", "radicals_formed": "[CH2]Cc1onnc1C=NO + C1CCC2NCCC[C]2C1", "bond_dissociation_enthalpy_kcal_per_mol": 88.1}
{"bond": "C-H", "radicals_formed": "ON=Cc1nnoc1CCC12CCCC[C]1NCCC2 + [H]", "bond_dissociation_enthalpy_kcal_per_mol": 90.7}
{"bond": "C-H", "radicals_formed": "ON=Cc1nnoc1CCC12CC[CH]NC1CCCC2 + [H]", "bond_dissociation_enthalpy_kcal_per_mol": 91.8}
{"bond": "N-H", "radicals_formed": "ON=Cc1nnoc1CCC12CCCCC1[N]CCC2 + [H]", "bond_dissociation_enthalpy_kcal_per_mol": 95.4}
{"bond": "C-H", "radicals_formed": "ON=Cc1nnoc1C[CH]C12CCCCC1NCCC2 + [H]", "bond_dissociation_enthalpy_kcal_per_mol": 98.1}
{"bond": "C-H", "radicals_formed": "ON=Cc1nnoc1CCC12[CH]CCCC1NCCC2 + [H]", "bond_dissociation_enthalpy_kcal_per_mol": 98.2}
{"bond": "C-H", "radicals_formed": "ON=Cc1nnoc1CCC12C[CH]CCC1NCCC2 + [H]", "bond_dissociation_enthalpy_kcal_per_mol": 98.2}
{"bond": "C-H", "radicals_formed": "ON=Cc1nnoc1CCC12CC[CH]CC1NCCC2 + [H]", "bond_dissociation_enthalpy_kcal_per_mol": 98.5}
{"bond": "C-H", "radicals_formed": "ON=Cc1nnoc1CCC12[CH]CCNC1CCCC2 + [H]", "bond_dissociation_enthalpy_kcal_per_mol": 99.1}
{"bond": "C-H", "radicals_formed": "ON=Cc1nnoc1CCC12CCC[CH]C1NCCC2 + [H]", "bond_dissociation_enthalpy_kcal_per_mol": 99.1}
{"bond": "C-H", "radicals_formed": "ON=Cc1nnoc1CCC12C[CH]CNC1CCCC2 + [H]", "bond_dissociation_enthalpy_kcal_per_mol": 100.1}
{"bond": "C-H", "radicals_formed": "ON=[C]c1nnoc1CCC12CCCCC1NCCC2 + [H]", "bond_dissociation_enthalpy_kcal_per_mol": 105.9}
{"bond": "C-C", "radicals_formed": "[CH]=NO + [c]1nnoc1CCC12CCCCC1NCCC2", "bond_dissociation_enthalpy_kcal_per_mol": 122.1}

**CCCC(=O)N(C)COC(C)=O**

{"bond": "C-O", "radicals_formed": "[CH2]N(C)C(=O)CCC + CC([O])=O", "bond_dissociation_enthalpy_kcal_per_mol": 84.3}
{"bond": "C-C", "radicals_formed": "[CH2]C + [CH2]C(=O)N(C)COC(C)=O", "bond_dissociation_enthalpy_kcal_per_mol": 86.0}
{"bond": "C-C", "radicals_formed": "[CH2]CC + CC(=O)OCN(C)[C]=O", "bond_dissociation_enthalpy_kcal_per_mol": 86.4}
{"bond": "C-C", "radicals_formed": "[CH3] + [CH2]CC(=O)N(C)COC(C)=O", "bond_dissociation_enthalpy_kcal_per_mol": 89.7}
{"bond": "C-N", "radicals_formed": "CCCC(=O)[N]COC(C)=O + [CH3]", "bond_dissociation_enthalpy_kcal_per_mol": 90.2}
{"bond": "C-N", "radicals_formed": "CCC[C]=O + C[N]COC(C)=O", "bond_dissociation_enthalpy_kcal_per_mol": 91.2}
{"bond": "C-N", "radicals_formed": "CCCC(=O)[N]C + [CH2]OC(C)=O", "bond_dissociation_enthalpy_kcal_per_mol": 91.5}
{"bond": "C-C", "radicals_formed": "CCCC(=O)N(C)CO[C]=O + [CH3]", "bond_dissociation_enthalpy_kcal_per_mol": 93.9}
{"bond": "C-H", "radicals_formed": "CC[CH]C(=O)N(C)COC(C)=O + [H]", "bond_dissociation_enthalpy_kcal_per_mol": 94.2}
{"bond": "C-H", "radicals_formed": "[CH2]N(COC(C)=O)C(=O)CCC + [H]", "bond_dissociation_enthalpy_kcal_per_mol": 94.5}
{"bond": "C-H", "radicals_formed": "CCCC(=O)N(C)[CH]OC(C)=O + [H]", "bond_dissociation_enthalpy_kcal_per_mol": 96.9}
{"bond": "C-H", "radicals_formed": "C[CH]CC(=O)N(C)COC(C)=O + [H]", "bond_dissociation_enthalpy_kcal_per_mol": 98.5}
{"bond": "C-H", "radicals_formed": "[CH2]C(=O)OCN(C)C(=O)CCC + [H]", "bond_dissociation_enthalpy_kcal_per_mol": 98.5}
{"bond": "C-O", "radicals_formed": "CCCC(=O)N(C)C[O] + C[C]=O", "bond_dissociation_enthalpy_kcal_per_mol": 98.9}
{"bond": "C-H", "radicals_formed": "[CH2]CCC(=O)N(C)COC(C)=O + [H]", "bond_dissociation_enthalpy_kcal_per_mol": 101.4}